# Geometry, calculated (isolated molecules, Å, at the energy minimum)

33
C17H15F
C -1.8228 3.1440 0.3954
H -3.2295 -0.4100 0.8897
C -3.4861 1.4805 -0.0915
H -1.3253 -1.0203 2.1313
C -1.1745 2.2504 1.2399
H -0.5345 -1.3838 -2.2958
C -2.9809 2.7626 -0.2738
H -1.4208 4.1381 0.2569
C 1.2946 -1.3515 -1.1777
C 0.5126 0.0471 2.3348
H -0.4615 -0.8804 -0.0177
H -0.2682 2.5494 1.7498
C 1.2080 0.5172 3.3830
H 0.5244 -2.1716 -4.4053
C 3.2666 -2.0389 -2.4143
H -3.4821 3.4567 -0.9332
C 1.2171 -0.4157 1.1447
C 1.1100 -2.0073 -3.5134
C 2.6711 -1.6014 -1.2413
C 0.5311 -1.5690 -2.3286
H 3.2866 -1.4647 -0.3635
H -1.3182 0.1967 3.3916
H -4.3846 1.1731 -0.6080
C 2.4724 -2.2322 -3.5324
H 2.2886 0.5613 3.3620
H 2.2992 -0.3619 1.1943
H 0.7097 0.8617 4.2782
C -0.9918 -0.0082 2.3704
F 3.0478 -2.6587 -4.6686
C -1.6731 0.9624 1.4296
H 4.3263 -2.2383 -2.4720
C -2.8336 0.5889 0.7537
C 0.6212 -0.8763 0.0317
SMILES: C=C(/C=C/c1ccc(F)cc1)Cc1ccccc1

27
C12H13NO
C -0.2748 0.1018 1.2099
C -0.8096 1.1053 3.4456
N 2.7000 -0.6942 -4.6158
C 0.2588 -0.3584 -1.1917
H -1.6712 -0.4789 -0.2361
H -2.7376 1.6860 4.2121
H -3.0062 -0.4427 3.2702
H -2.5943 -1.2776 1.6791
H -1.3535 -0.8008 -2.5331
C 1.6452 -0.1724 -1.1172
C -0.6273 -0.2578 -0.0348
C 2.4425 -0.2639 -2.2433
C -1.2070 0.1781 2.3371
H 3.5715 -0.1946 -4.5653
H 2.1102 0.0454 -0.1660
C -2.3327 -0.5494 2.4338
H -1.3428 2.1080 5.2331
C -0.2851 -0.6494 -2.4453
C 1.8842 -0.5468 -3.4948
H -1.9296 0.4358 5.1509
H 0.0567 -0.9723 -4.5380
O 0.2799 1.6437 3.4291
H 0.7388 0.4055 1.4317
H 3.5122 -0.1209 -2.1592
C 0.5067 -0.7437 -3.5805
H 2.2351 -0.5373 -5.4942
C -1.7700 1.3518 4.5829
SMILES: C=C(/C=C/c1ccc(N)cc1)C(C)=O

27
C12H13NO
C -0.3583 -0.9173 0.6938
C 2.3947 -1.2242 0.8069
C -1.1942 2.0778 0.8139
N 2.1876 -3.4954 -0.0132
H 0.0912 1.5240 -2.9332
C -1.2972 0.8542 -1.4908
C 1.6018 -2.2990 0.3928
H 3.0873 -3.6836 0.3946
H 0.7343 0.3135 -1.8264
O -1.9319 0.0380 -2.1256
H -0.4134 -2.9569 0.0458
H 2.4421 0.8035 1.4733
C -3.2349 1.9415 -0.5282
C 0.4279 0.1718 1.0811
H 3.4699 -1.3403 0.8520
H -3.7598 2.5388 0.2047
C -1.9454 1.6096 -0.3574
H -1.4349 -0.8200 0.6697
H 1.5814 -4.2967 0.0331
C 0.2164 -2.1308 0.3492
C 0.1154 1.2072 -1.8917
C -0.1500 1.4771 1.4124
H 0.5455 1.9911 -1.2758
H 0.3227 2.0095 2.2305
H -1.5402 3.0123 1.2402
C 1.8119 -0.0171 1.1547
H -3.7699 1.6115 -1.4064
SMILES: C=C(/C=C\c1ccc(N)cc1)C(C)=O

28
C12H13NO2
C 1.7484 -0.7036 2.1743
C 2.9498 -0.3944 2.6853
H 3.5191 0.4389 2.2977
H 1.4883 -2.2779 3.5837
H -2.3293 -0.6857 -0.6616
H -0.1482 3.2574 -2.6576
C -0.0281 1.7308 -1.1631
H -0.0310 -1.5474 3.0524
C -2.4584 0.8382 -2.1538
C -0.0270 -0.1400 0.5298
H 3.3837 -0.9666 3.4926
H 1.8149 0.8695 0.7036
C -1.8482 0.1817 -1.0955
O -0.3036 -3.4585 1.4242
H -3.4049 0.4811 -2.5385
H -2.1623 3.5531 -3.9452
C 0.7580 -2.9844 1.7369
H 0.9170 2.1014 -0.7909
C 0.9583 -1.8625 2.7265
N -2.4310 2.5905 -3.8311
H 1.7040 -4.1436 0.6280
C -0.6298 2.3929 -2.2186
H -3.4273 2.4739 -3.9070
O 1.9269 -3.4339 1.2434
C -0.6217 0.6063 -0.5764
C 1.1825 0.0736 1.0806
C -1.8568 1.9565 -2.7299
H -0.6433 -0.9474 0.9103
SMILES: C=C(/C=C/c1ccc(N)cc1)CC(=O)O

28
C12H13NO2
C -1.9233 1.5393 -1.0406
C -0.1065 1.8371 0.6867
H 3.7526 -2.4206 1.7500
C -2.7313 2.4549 -1.5972
H 1.6006 -1.8379 2.6707
C 2.2325 -1.6926 0.6221
H -0.3058 2.9205 -1.0952
H 1.4085 1.7553 1.7743
C -0.4776 -1.1351 0.0687
O -0.8601 1.8704 1.6219
C -0.0453 -1.3939 1.3723
H -2.3722 3.4413 -1.8543
C -2.4874 0.2323 -0.6945
H 0.2048 1.2625 -1.3216
H -3.7690 2.2317 -1.8026
N 3.5846 -1.8947 0.9086
C 1.8057 -1.4641 -0.6860
O 1.2338 1.7897 0.8255
H 0.1538 -1.0365 -1.9764
H 4.1187 -2.2611 0.1385
C 1.2867 -1.6585 1.6500
H -3.5618 0.1828 -0.8325
H -0.7613 -1.3603 2.1828
H -2.5780 -1.6900 0.0503
H 2.5231 -1.4964 -1.4961
C -0.4886 1.8939 -0.7711
C -1.9071 -0.8747 -0.2006
C 0.4700 -1.1953 -0.9534
SMILES: C=C(/C=C\c1ccc(N)cc1)CC(=O)O

29
C12H15NO
H -3.8852 -1.6360 2.2449
H -2.4025 -2.6714 1.8486
H 5.4594 -0.8278 -1.9986
H -0.4843 -1.7448 0.8650
H -2.2857 1.5210 1.6039
C -0.1463 0.2696 0.3646
H -3.7933 0.7058 2.0081
H -0.5696 1.2677 0.3440
C 3.2440 -1.0476 -0.6839
H 3.8003 -1.9762 -0.6772
C -2.8849 -1.7028 1.8407
C 1.2153 0.1757 -0.1566
O -4.4864 0.0500 -0.4718
N 5.1516 0.0740 -1.6762
H 3.5524 2.1981 -1.5941
H 1.2732 2.2533 -0.6812
H 5.3777 0.7989 -2.3362
C -2.9569 0.7123 1.3096
H -3.9972 1.9640 -0.1036
H 1.5357 -1.9213 0.2292
C 1.9604 -1.0105 -0.1696
C 1.8236 1.3209 -0.6782
C -0.8938 -0.7408 0.8448
C 3.1093 1.2936 -1.1979
C 3.8378 0.1047 -1.2109
C -3.5039 0.9942 -0.0885
C -2.2508 -0.6149 1.3659
H -2.6872 1.0150 -0.8155
H -4.1131 -0.8246 -0.3295
SMILES: C=C(/C=C/c1ccc(N)cc1)CCO